## Bond dissociation enthalpies of O=[N+]([O-])c1ccccc1-c1ccccc1, computed (isolated molecules, 298.15 K, ±0.6 kcal/mol)

bond	radicals formed	bond dissociation enthalpy (kcal/mol)
C-C	O=[N+]([O-])c1[c]cccc1 + [c]1ccccc1	116.3
C-H	O=[N+]([O-])c1[c]cccc1-c1ccccc1 + [H]	115.3
C-H	O=[N+]([O-])c1c[c]ccc1-c1ccccc1 + [H]	113.7
C-H	O=[N+]([O-])c1ccc[c]c1-c1ccccc1 + [H]	113.5
C-H	O=[N+]([O-])c1cc[c]cc1-c1ccccc1 + [H]	113.2
C-H	O=[N+]([O-])c1ccccc1-c1[c]cccc1 + [H]	113.1
C-H	O=[N+]([O-])c1ccccc1-c1cc[c]cc1 + [H]	113.1
C-H	O=[N+]([O-])c1ccccc1-c1c[c]ccc1 + [H]	112.9
C-N	O=[N+][O-] + [c]1ccccc1-c1ccccc1	69.0